**Calculated proton affinities (isolated molecules, 298.15 K, from a machine-learned potential, ±0.5 kcal/mol)**

**CC(C)c1cccnc1C=O**

ion formed	atom	proton affinity (kcal/mol)
CC(C)c1ccc[nH+]c1C=O	N	223.6
CC(C)c1cccnc1C=[OH+]	O	206.8

**CC(C)c1cccnc1CO**

ion formed	atom	proton affinity (kcal/mol)
CC(C)c1ccc[nH+]c1CO	N	231.7

**CC(C)c1cccnc1Cc1ccccc1**

ion formed	atom	proton affinity (kcal/mol)
CC(C)c1ccc[nH+]c1Cc1ccccc1	N	234.9